## Bonds broken and formed, calculated (gas phase, 298.15 K, bond dissociation enthalpies in kcal/mol, ±0.5 kcal/mol)

FCC1CCN=N1 + hydrogen fluoride, F -> FCF + C1CN=NC1: ΔH 9.0 kcal/mol
  broken: C-C in FCC1CCN=N1 78.1, F-H in hydrogen fluoride, F 136.3
  formed: C-F in FCF 119.6, C-H in C1CN=NC1 85.8

Nc1cc(C2CC2)n[nH]1 + hydrogen, [H][H] -> Nc1ccn[nH]1 + cyclopropane, C1CC1: ΔH -3.4 kcal/mol
  broken: C-C in Nc1cc(C2CC2)n[nH]1 117.7, H-H in hydrogen, [H][H] 104.1
  formed: C-H in Nc1ccn[nH]1 116.5, C-H in cyclopropane, C1CC1 108.7